## Bond lengths and angles, calculated (gas phase, atoms numbered as in the SMILES, hydrogens last)

### CS(=O)(=O)[C@@H]1OCN[C@H]1Cl

| bond | length (Å) |
| --- | --- |
| C1-S2 | 1.761 |
| S2=O3 | 1.439 |
| S2=O4 | 1.434 |
| S2-C5 | 1.813 |
| C5-O6 | 1.396 |
| O6-C7 | 1.455 |
| C7-N8 | 1.437 |
| N8-C9 | 1.438 |
| C9-Cl10 | 1.788 |
| C9-C5 | 1.536 |

| angle | value (degrees) |
| --- | --- |
| C1-S2-O3 | 108.3 |
| C1-S2-O4 | 109.5 |
| C1-S2-C5 | 103.1 |
| O3-S2-O4 | 119.8 |
| O3-S2-C5 | 107.6 |
| O4-S2-C5 | 107.2 |
| S2-C5-O6 | 109.8 |
| S2-C5-C9 | 107.5 |
| O6-C5-C9 | 105.8 |
| C5-O6-C7 | 107.9 |
| O6-C7-N8 | 107.3 |
| C7-N8-C9 | 104.4 |
| N8-C9-Cl10 | 111.0 |
| N8-C9-C5 | 103.3 |

### FC(F)(F)c1ccc(/C=C/C[SiH3])cc1

| bond | length (Å) |
| --- | --- |
| F1-C2 | 1.337 |
| C2-F3 | 1.342 |
| C2-F4 | 1.339 |
| C2-C5 | 1.498 |
| C5:C6 | 1.391 |
| C6:C7 | 1.387 |
| C7:C8 | 1.399 |
| C8-C9 | 1.467 |
| C9=C10 | 1.339 |
| C10-C11 | 1.493 |
| C11-Si12 | 1.881 |
| C8:C13 | 1.398 |
| C13:C14 | 1.387 |
| C14:C5 | 1.390 |

| angle | value (degrees) |
| --- | --- |
| F1-C2-F3 | 106.8 |
| F1-C2-F4 | 107.3 |
| F1-C2-C5 | 112.2 |
| F3-C2-F4 | 106.6 |
| F3-C2-C5 | 111.8 |
| F4-C2-C5 | 111.8 |
| C2-C5-C6 | 120.5 |
| C2-C5-C14 | 119.4 |
| C6-C5-C14 | 120.1 |
| C5-C6-C7 | 119.8 |
| C6-C7-C8 | 121.0 |
| C7-C8-C9 | 122.4 |
| C7-C8-C13 | 118.3 |
| C9-C8-C13 | 119.3 |